## Bonds broken and formed, calculated (isolated molecules, 298.15 K, bond dissociation enthalpies in kJ/mol, machine-learned potential, ±2 kJ/mol)

N#CCC1C(=O)OCC1CCO + hydrogen sulfide (S) -> N#CCS + O=C1CC(CCO)CO1; broken C-C in N#CCC1C(=O)OCC1CCO 329.1, S-H in hydrogen sulfide (S) 380.5; formed C-S in N#CCS 269.4, C-H in O=C1CC(CCO)CO1 400.9; ΔH 709.6 - 670.3 = 39.3 kJ/mol